**Calculated interaction energies of CCC(Cl)Cl and CC(C)=O, Cl···C (gas phase, molecules kept rigid in the shapes that they have in contact, zero with the same shapes far apart, machine-learned potential, ±0.4 kJ/mol)**

| distance (Å) | energy (kJ/mol) |
| --- | --- |
| 2.99 | -12.7 |
| 3.19 | -21.9 |
| 3.39 | -24.1 |
| 3.59 | -22.9 |
| 3.79 | -20.3 |
| 4.09 | -16.1 |
| 4.39 | -12.4 |
| 4.89 | -8.0 |
| 5.39 | -5.2 |
| 6.39 | -2.5 |
| 7.39 | -1.4 |
| 9.39 | -0.5 |